Bond strengths (calculated, gas phase, 298.15 K, some bonds left out, ±1.9 kJ/mol)

O=CC=CC(O)F

| bond | radicals formed | bond dissociation enthalpy (kJ/mol) |
| --- | --- | --- |
| C-O | O=CC=C[CH]F + [OH] | 352.2 |
| C-F | O=CC=C[CH]O + [F] | 368.1 |
| C-H | O=[C]C=CC(O)F + [H] | 380.5 |
| C-C | [CH]=O + [CH]=CC(O)F | 403.0 |
| C-C | [CH]=CC=O + O[CH]F | 423.2 |
| O-H | [O]C(F)C=CC=O + [H] | 445.5 |
| C-H | O=CC=[C]C(O)F + [H] | 461.1 |
| C-H | O=C[C]=CC(O)F + [H] | 462.6 |

O=[N+]([O-])COCOCS

| bond | radicals formed | bond dissociation enthalpy (kJ/mol) |
| --- | --- | --- |
| C-N | O=[N+][O-] + [CH2]OCOCS | 247.1 |
| C-S | [CH2]OCOC[N+](=O)[O-] + [SH] | 307.7 |
| C-O | [O]COC[N+](=O)[O-] + [CH2]S | 331.6 |
| C-O | [CH2][N+](=O)[O-] + [O]COCS | 356.7 |
| S-H | O=[N+]([O-])COCOC[S] + [H] | 364.9 |
| C-O | [O]C[N+](=O)[O-] + [CH2]OCS | 380.5 |
| C-O | [CH2]OC[N+](=O)[O-] + [O]CS | 381.0 |
| C-H | O=[N+]([O-])[CH]OCOCS + [H] | 395.9 |
| C-H | O=[N+]([O-])COCO[CH]S + [H] | 398.3 |
| C-H | O=[N+]([O-])CO[CH]OCS + [H] | 417.5 |

N#CC(N)CC1CO1

| bond | radicals formed | bond dissociation enthalpy (kJ/mol) |
| --- | --- | --- |
| C-C | N#C[CH]N + [CH2]C1CO1 | 302.9 |
| C-N | N#C[CH]CC1CO1 + [NH2] | 329.3 |
| C-H | N#C[C](N)CC1CO1 + [H] | 340.3 |
| C-C | [CH2]C(N)C#N + [CH]1CO1 | 410.2 |
| C-H | N#CC(N)[CH]C1CO1 + [H] | 418.5 |
| N-H | N#CC([NH])CC1CO1 + [H] | 430.3 |
| C-H | N#CC(N)C[C]1CO1 + [H] | 432.8 |
| C-H | N#CC(N)CC1[CH]O1 + [H] | 435.6 |
| C-C | [C]#N + N[CH]CC1CO1 | 464.4 |

O=C(O)C(S)C(=O)O

| bond | radicals formed | bond dissociation enthalpy (kJ/mol) |
| --- | --- | --- |
| C-S | O=C(O)[CH]C(=O)O + [SH] | 265.5 |
| C-C | O=[C]O + O=C(O)[CH]S | 297.8 |
| C-H | O=C(O)[C](S)C(=O)O + [H] | 338.7 |
| S-H | O=C(O)C([S])C(=O)O + [H] | 372.2 |
| O-H | [O]C(=O)C(S)C(=O)O + [H] | 455.6 |
| C-O | O=[C]C(S)C(=O)O + [OH] | 455.8 |